Calculated electron affinities of radicals (isolated molecules, 298.15 K, from a machine-learned potential, ±2 kJ/mol):

radical: anion, electron affinity (kJ/mol)
[CH2]C(=O)CCC(=O)OC(C)C: [CH2-]C(=O)CCC(=O)OC(C)C, 196
CC(=O)[CH]CC(=O)OC(C)C: CC(=O)[CH-]CC(=O)OC(C)C, 188
CC(=O)C[CH]C(=O)OC(C)C: CC(=O)C[CH-]C(=O)OC(C)C, 200